Calculated reaction enthalpies from bond strengths (gas phase, 298.15 K, bond dissociation enthalpies in kcal/mol, ±0.5 kcal/mol)

ClCC=NCBr + methane, C -> bromoethane, CCBr + N=CCCl; broken C-N in ClCC=NCBr 74.7, C-H in methane, C 104.7; formed C-C in bromoethane, CCBr 90.3, N-H in N=CCCl 91.5; ΔH 179.4 - 181.8 = -2.4 kcal/mol

ClCC=NCc1ccccc1 + hydrogen fluoride, F -> FCN=CCCl + benzene, c1ccccc1; broken C-C in ClCC=NCc1ccccc1 90.0, F-H in hydrogen fluoride, F 136.3; formed C-F in FCN=CCCl 104.1, C-H in benzene, c1ccccc1 112.6; ΔH 226.3 - 216.7 = 9.6 kcal/mol

ClCN=CCC1CC1 + hydrogen fluoride, F -> fluoromethylcyclopropane, FCC1CC1 + C=NCCl; broken C-C in ClCN=CCC1CC1 88.9, F-H in hydrogen fluoride, F 136.3; formed C-F in fluoromethylcyclopropane, FCC1CC1 110.3, C-H in C=NCCl 98.1; ΔH 225.2 - 208.4 = 16.8 kcal/mol